Isomers, calculated (isolated molecules, 298.15 K, ±1 kJ/mol):

C11H20BBrO4:

| isomer | ΔH relative to the lowest isomer listed (kJ/mol) |
| --- | --- |
| CC[C@H]1C[C@@H](CCOC=O)C[C@H](Br)[C@@H]1B(O)O | 0 |
| CC[C@H]1C[C@H](CCOC=O)C[C@@H](Br)[C@H]1B(O)O | 10 |
| CC[C@H]1C[C@H](CCOC=O)C[C@@H](Br)[C@@H]1B(O)O | 16 |
| CC[C@H]1C[C@@H](CCOC=O)C[C@H](Br)[C@H]1B(O)O | 18 |

C2H5NO:

| isomer | ΔH relative to the lowest isomer listed (kJ/mol) |
| --- | --- |
| N/C=C\O | 0 |
| N/C=C/O | 19 |

C11H15NO:

| isomer | ΔH relative to the lowest isomer listed (kJ/mol) |
| --- | --- |
| C/N=C(/COC)Cc1ccccc1 | 0 |
| C/N=C(\COC)Cc1ccccc1 | 1 |

C12H14O3:

| isomer | ΔH relative to the lowest isomer listed (kJ/mol) |
| --- | --- |
| O=C1O[C@H](Cc2ccccc2)C[C@H]1CO | 0 |
| O=C1O[C@H](Cc2ccccc2)C[C@@H]1CO | 3 |

C10H11FS:

| isomer | ΔH relative to the lowest isomer listed (kJ/mol) |
| --- | --- |
| CS[C@H]1C[C@H]1c1ccc(F)cc1 | 0 |
| CS[C@H]1C[C@@H]1c1ccc(F)cc1 | 0 |

C11H18OS:

| isomer | ΔH relative to the lowest isomer listed (kJ/mol) |
| --- | --- |
| C1CC[C@]23SCC[C@H]2CCO[C@@H]3C1 | 0 |
| C1CC[C@]23SCC[C@H]2CCO[C@H]3C1 | 6 |
| C1CC[C@]23SCC[C@@H]2CCO[C@@H]3C1 | 11 |
| C1CC[C@]23SCC[C@@H]2CCO[C@H]3C1 | 82 |